# Isomers, computed (isolated molecules, 298.15 K)

## C6H11BO2S (±0.009 eV)

{"isomer": "CS/C=C\\[C@H]1C[C@@H]1B(O)O", "relative_enthalpy_ev": 0.000}
{"isomer": "CS/C=C/[C@H]1C[C@@H]1B(O)O", "relative_enthalpy_ev": 0.004}
{"isomer": "CS/C=C\\[C@H]1C[C@H]1B(O)O", "relative_enthalpy_ev": 0.036}
{"isomer": "CS/C=C/[C@H]1C[C@H]1B(O)O", "relative_enthalpy_ev": 0.056}

## C9H9NO2 (±0.01 eV)

{"isomer": "Cc1ccc(/C=N/O)c(C=O)c1", "relative_enthalpy_ev": 0.000}
{"isomer": "Cc1ccc(/C=N\\O)c(C=O)c1", "relative_enthalpy_ev": 0.090}

## C5H9F3N2O (±0.02 eV)

{"isomer": "CCNC(=O)NCC(F)(F)F", "relative_enthalpy_ev": 0.000}
{"isomer": "CC(=O)NCNCC(F)(F)F", "relative_enthalpy_ev": 0.385}
{"isomer": "ON1CCN(C(F)(F)F)CC1", "relative_enthalpy_ev": 2.354}